Computed geometry (gas phase, Å, at the energy minimum)

26
C11H14O
H -4.60 -1.61 0.46
C -0.97 0.07 0.72
H -1.93 -1.31 -0.65
C 2.88 1.28 -0.21
O -3.30 -0.03 0.22
H 2.23 -1.30 0.72
C 1.41 -0.65 0.43
C 1.70 0.37 -0.63
H 2.02 -0.16 -1.54
H -4.25 -1.17 -1.22
C 0.50 1.20 -0.95
H -2.29 -1.61 1.07
H -1.29 0.59 1.63
H -1.50 1.72 -0.63
C -2.14 -0.82 0.31
C -4.41 -0.78 -0.21
H -5.27 -0.11 -0.22
H 0.62 1.95 -1.73
H 0.10 -1.53 1.80
C 5.14 -0.11 0.07
H 2.62 1.78 0.73
C -0.68 1.08 -0.35
H 3.01 2.05 -0.96
C 4.13 0.54 -0.05
C 0.23 -0.78 1.04
H 6.04 -0.66 0.17
SMILES: C#CC[C@@H]1C=C[C@@H](COC)C=C1

27
C11H15N
C 0.41 -4.70 -1.24
H 0.57 -2.14 0.67
C -0.74 1.14 -1.01
C 0.20 -1.22 0.22
C 1.39 2.22 0.79
H 0.82 -5.65 -0.99
H 1.81 3.19 1.05
H -1.41 2.54 2.57
H -0.34 0.26 -2.87
H 0.10 3.44 2.73
H -0.66 -2.22 -2.95
C -0.32 0.14 -1.79
H 1.23 -1.30 -1.63
N -0.05 2.26 1.02
H -1.09 2.06 -1.45
H -0.21 -0.36 2.08
H 0.07 1.71 3.09
H 1.59 2.02 -0.26
C -0.07 -3.64 -1.53
H 1.89 1.44 1.39
C -0.75 1.08 0.49
C -0.34 2.49 2.43
C -0.23 -0.23 1.00
C -0.62 -2.33 -1.87
H -1.65 -2.25 -1.50
H -1.79 1.20 0.82
C 0.20 -1.16 -1.27
SMILES: C#CC[C@@H]1C=C[C@@H](N(C)C)C=C1

20
C9H10O
H 1.81 -0.58 -2.09
O 2.25 -0.97 0.64
C 1.13 1.14 0.85
C -0.06 0.21 -1.54
C 1.23 -0.06 -1.33
H -2.69 0.42 0.65
C -1.47 -1.28 0.64
H -1.47 1.70 -1.00
H 1.41 -1.39 0.83
H -0.53 -0.09 -2.47
C -0.93 0.88 -0.53
H 1.63 1.52 1.72
H 2.90 0.70 -0.25
C -2.03 -0.10 -0.03
C -1.00 -2.24 1.19
C 1.93 0.25 -0.05
H -0.70 2.02 1.35
H -2.63 -0.43 -0.88
C -0.16 1.41 0.64
H -0.61 -3.10 1.68
SMILES: C#CC[C@@H]1C=C[C@H](O)C=C1

20
C9H10O
H 0.83 2.23 -0.74
H -0.16 0.17 -1.79
C 0.27 1.49 -0.19
H 1.75 -3.70 -2.71
C -0.35 1.83 0.94
C -1.18 0.88 1.75
H -1.85 -1.21 1.68
H -2.91 1.47 1.08
H -0.78 0.82 2.76
C -1.24 -0.49 1.15
O -2.50 1.41 1.95
H 2.29 0.29 -1.44
H -0.30 2.84 1.31
C 1.73 -1.72 -1.61
H -0.72 -1.83 -0.37
C -0.63 -0.83 0.01
C 1.73 -2.77 -2.19
H 2.10 -0.55 0.10
C 1.68 -0.44 -0.90
C 0.24 0.11 -0.78
SMILES: C#CC[C@@H]1C=C[C@@H](O)C=C1

22
C9H12Si
H -0.04 -1.97 -1.36
C 1.47 0.34 1.31
H 2.28 0.11 2.01
Si 0.95 2.12 1.68
H -4.46 -1.85 -1.50
H 0.00 -0.73 2.58
H 1.71 -0.36 -2.08
H -0.14 2.50 0.75
C 1.97 0.25 -0.09
C -1.14 -0.16 -1.61
C -0.05 -0.99 -0.89
C -3.52 -1.37 -1.53
H 2.09 3.03 1.49
H -1.20 0.82 -1.14
H 0.47 2.23 3.07
C -2.45 -0.81 -1.57
H -0.84 -0.01 -2.65
C 1.29 -0.34 -1.08
C -0.38 -1.16 0.57
C 0.30 -0.57 1.55
H 2.93 0.71 -0.31
H -1.23 -1.79 0.81
SMILES: C#CC[C@@H]1C=C[C@H]([SiH3])C=C1

26
C13H12O
C -0.59 -0.05 1.07
H -0.13 0.16 -2.81
C -0.25 0.08 -1.73
C -0.07 -1.27 0.37
H 4.18 -1.84 2.41
C 1.25 -1.68 0.94
H -0.72 -0.12 2.14
C -0.77 1.30 -1.03
H -0.07 2.13 -1.20
H -0.76 -2.10 0.55
C 2.89 -3.11 1.21
C -2.99 4.05 -0.67
C -0.89 1.09 0.45
C 3.26 -1.98 1.87
C -2.11 1.73 -1.65
O 1.67 -2.94 0.64
C -2.61 3.00 -1.12
H -2.00 1.81 -2.73
C 0.05 -1.06 -1.12
H 3.36 -4.06 1.06
H 0.42 -1.90 -1.69
H -3.33 4.98 -0.28
H 2.13 -0.04 2.06
H -2.85 0.94 -1.46
H -1.28 1.93 1.02
C 2.19 -1.05 1.69
SMILES: C#CC[C@@H]1C=C[C@@H](c2ccco2)C=C1